Relaxed molecules: calculated positions (Å); atoms in the order of the SMILES, hydrogens last

atom	x (Å)	y (Å)	z (Å)
F1	3.070	3.993	1.196
C2	2.266	3.416	0.329
F3	2.932	3.221	-0.811
F4	1.262	4.251	0.053
O5	1.833	2.260	0.868
C6	0.970	1.519	0.081
C7	0.497	0.359	0.537
C8	-0.406	-0.456	-0.242
C9	-0.906	-1.632	0.186
C10	-1.808	-2.437	-0.607
C11	-2.297	-3.602	-0.173
Br12	-3.465	-4.652	-1.200
H13	0.724	1.939	-0.884
H14	0.799	0.018	1.519
H15	-0.690	-0.089	-1.222
H16	-0.626	-2.004	1.165
H17	-2.088	-2.069	-1.587
H18	-2.064	-4.030	0.790

Bonds of each atom but hydrogen, with their lengths:
F1: C2 1.316
C2: F1 1.316, F3 1.335, F4 1.335, O5 1.347
F3: C2 1.335
F4: C2 1.335
O5: C2 1.347, C6 1.383
C6: O5 1.383, C7 1.333, H13 1.081
C7: C6 1.333, C8 1.444, H14 1.083
C8: C7 1.444, C9 1.348, H15 1.084
C9: C8 1.348, C10 1.446, H16 1.084
C10: C9 1.446, C11 1.336, H17 1.084
C11: C10 1.336, Br12 1.877, H18 1.079
Br12: C11 1.877

Double bonds: C6=C7, C8=C9, C10=C11

SMILES: FC(F)(F)O/C=C/C=C/C=C/Br

atom	x (Å)	y (Å)	z (Å)
C1	-1.371	2.817	-0.006
O2	-0.879	1.654	0.622
C3	-1.527	0.498	0.153
C4	-1.011	-0.696	0.949
C5	-1.466	-0.611	2.341
N6	-1.825	-0.555	3.439
C7	0.513	-0.809	0.911
C8	1.004	-1.176	-0.464
O9	0.311	-1.588	-1.361
O10	2.326	-1.010	-0.563
C11	2.880	-1.378	-1.832
H12	-2.434	2.953	0.206
H13	-0.814	3.658	0.393
H14	-1.230	2.768	-1.089
H15	-1.318	0.336	-0.908
H16	-2.612	0.586	0.283
H17	-1.445	-1.596	0.512
H18	0.975	0.123	1.226
H19	0.851	-1.586	1.597
H20	2.689	-2.428	-2.035
H21	2.441	-0.775	-2.622
H22	3.944	-1.189	-1.750

Bonds of each atom but hydrogen, with their lengths:
C1: O2 1.410, H12 1.092, H13 1.085, H14 1.093
O2: C1 1.410, C3 1.406
C3: O2 1.406, C4 1.525, H15 1.093, H16 1.096
C4: C3 1.525, C5 1.467, C7 1.529, H17 1.091
C5: C4 1.467, N6 1.157
N6: C5 1.157
C7: C4 1.529, C8 1.505, H18 1.087, H19 1.090
C8: C7 1.505, O9 1.206, O10 1.336
O9: C8 1.206
O10: C8 1.336, C11 1.433
C11: O10 1.433, H20 1.086, H21 1.086, H22 1.084

Double bond: C8=O9
Triple bond: C5#N6

SMILES: COC[C@H](C#N)CC(=O)OC

atom	x (Å)	y (Å)	z (Å)
C1	-0.314	-3.343	-2.809
C2	-0.634	-2.191	-2.206
C3	0.331	-1.337	-1.542
C4	0.022	-0.172	-0.955
O5	-1.258	0.301	-0.990
C6	1.022	0.714	-0.269
C7	0.563	1.123	1.100
C8	0.112	2.354	1.498
C9	-0.302	2.383	2.859
C10	-0.162	1.168	3.466
S11	0.464	-0.009	2.391
H12	-1.066	-3.955	-3.285
H13	0.708	-3.698	-2.836
H14	-1.664	-1.859	-2.197
H15	1.366	-1.652	-1.517
H16	-1.353	0.971	-0.304
H17	1.155	1.627	-0.855
H18	1.982	0.203	-0.229
H19	0.097	3.210	0.839
H20	-0.680	3.260	3.362
H21	-0.392	0.903	4.484

Bonds of each atom but hydrogen, with their lengths:
C1: C2 1.339, H12 1.080, H13 1.082
C2: C1 1.339, C3 1.450, H14 1.082
C3: C2 1.450, C4 1.341, H15 1.082
C4: C3 1.341, O5 1.365, C6 1.502
O5: C4 1.365, H16 0.964
C6: C4 1.502, C7 1.501, H17 1.093, H18 1.088
C7: C6 1.501, C8 1.370, S11 1.720
C8: C7 1.370, C9 1.423, H19 1.080
C9: C8 1.423, C10 1.365, H20 1.079
C10: C9 1.365, S11 1.713, H21 1.077
S11: C7 1.720, C10 1.713

Double bonds: C1=C2, C3=C4
Aromatic bonds: C7:C8, C7:S11, C8:C9, C9:C10, C10:S11

SMILES: C=C/C=C(\O)Cc1cccs1

atom	x (Å)	y (Å)	z (Å)
C1	2.413	-1.423	-0.909
O2	1.094	-0.977	-1.118
C3	0.501	-0.532	0.088
C4	-0.880	-0.013	-0.242
N5	-0.741	1.142	-1.129
C6	-1.633	0.408	1.012
N7	-0.880	1.426	1.737
H8	3.038	-0.625	-0.498
H9	2.436	-2.273	-0.220
H10	2.810	-1.732	-1.871
H11	1.103	0.262	0.536
H12	0.430	-1.358	0.803
H13	-1.435	-0.836	-0.709
H14	-1.634	1.368	-1.549
H15	-0.113	0.898	-1.885
H16	-1.764	-0.462	1.657
H17	-2.634	0.737	0.706
H18	-1.432	1.804	2.494
H19	-0.679	2.186	1.098

Bonds of each atom but hydrogen, with their lengths:
C1: O2 1.408, H8 1.094, H9 1.094, H10 1.086
O2: C1 1.408, C3 1.416
C3: O2 1.416, C4 1.512, H11 1.092, H12 1.095
C4: C3 1.512, N5 1.463, C6 1.522, H13 1.097
N5: C4 1.463, H14 1.012, H15 1.013
C6: C4 1.522, N7 1.459, H16 1.091, H17 1.097
N7: C6 1.459, H18 1.010, H19 1.013

SMILES: COC[C@H](N)CN